Computed heats of reaction (isolated molecules, 298.15 K, ±0.03 eV):

reaction,heat of reaction (eV)
COC(=O)CC(C)CF + C -> CCCC(=O)OC + CCF,0.180
COC(=O)CC(C)CF + ClCl -> COC(=O)CC(CF)CCl + Cl,-1.223
COC(=O)CC(C)CF + C -> CCC(C)CF + COC=O,0.453
COC(=O)CC(C)CF + ClCl -> COC(=O)CC(C)C(F)Cl + Cl,-1.372
COC(=O)CC(C)CF + O -> CC(CF)CC(=O)O + CO,0.212